Geometry and vibrations (calculated, isolated molecules, Å, at the energy minimum)

N#C[C@H]1CCc2nncc(F)c2C1, C9H8FN3:

Vibrational wavenumbers, cm⁻¹: 60, 109, 118, 168, 231, 248, 285, 296, 363, 439, 480, 500, 526, 554, 559, 573, 624, 691, 755, 826, 869, 903, 918, 923, 999, 1010, 1066, 1089, 1111, 1126, 1166, 1180, 1223, 1244, 1284, 1307, 1318, 1327, 1350, 1372, 1408, 1412, 1469, 1484, 1493, 1505, 1600, 1643, 2294, 3038, 3042, 3048, 3056, 3104, 3112, 3116, 3210
Zero-point energy: 420 kJ/mol
Entropy at 298.15 K (vibrations below 60 cm^-1 counted as 60): 420.4 J/(mol K)
Rotational constants (GHz): 1.562, 0.566, 0.423

21
N#C[C@H]1CCc2nncc(F)c2C1 C9H8FN3
H -1.2699 3.8401 1.3224
C -0.0034 0.8383 0.4251
H 1.4758 -0.7526 -1.4096
F 0.9156 2.4899 1.8154
C 1.1992 -1.1802 -0.4423
N -2.2160 2.4872 0.0929
C -0.0827 2.0662 1.0370
H -0.5004 -2.1708 0.4179
H -0.9559 -0.5942 -2.1609
C -1.1174 0.5073 -0.3595
C -1.1733 -0.7952 -1.1089
H 1.1266 -0.5230 1.6054
C 1.1782 -0.0705 0.6125
C -1.1943 2.8709 0.8516
H -2.1943 -1.1696 -1.0696
N -2.1766 1.3052 -0.5101
H 2.1010 0.5074 0.5837
C 2.2150 -2.1774 -0.0999
H -0.1438 -2.6869 -1.2234
N 3.0036 -2.9728 0.1878
C -0.1870 -1.8195 -0.5674

CO/C=C(\O)CC(F)(F)F, C5H7F3O2:

Vibrational wavenumbers, cm⁻¹: 26, 53, 68, 120, 175, 184, 290, 306, 327, 378, 427, 496, 533, 542, 586, 641, 736, 774, 854, 927, 946, 1026, 1122, 1168, 1177, 1186, 1208, 1259, 1295, 1315, 1359, 1392, 1437, 1465, 1486, 1503, 1515, 1764, 3024, 3078, 3093, 3141, 3158, 3196, 3777
Zero-point energy: 326 kJ/mol
Entropy at 298.15 K (vibrations below 60 cm^-1 counted as 60): 427.4 J/(mol K)
Rotational constants (GHz): 2.773, 0.652, 0.606

17
CO/C=C(\O)CC(F)(F)F C5H7F3O2
C 1.6536 -0.7104 -0.0209
C -0.6385 -0.0785 0.7149
H -2.5148 1.2032 1.9745
C 0.1704 -0.7052 -0.1416
H -1.2709 -1.3564 -1.1633
C 2.3566 0.1446 -1.0496
F 3.6832 0.1005 -0.8554
O -1.9925 -0.2141 0.5565
F 2.1257 -0.2541 -2.2996
H -3.7731 0.7032 0.8248
H -0.2789 0.4954 1.5574
H 1.9488 -0.3315 0.9550
O -0.3100 -1.4333 -1.1867
C -2.7209 0.9439 0.9344
F 1.9897 1.4283 -0.9641
H 2.0374 -1.7243 -0.1298
H -2.4659 1.7886 0.2935

c1cc2c(s1)CCNC2, C7H9NS:

Vibrational wavenumbers, cm⁻¹: 106, 171, 272, 307, 326, 429, 475, 492, 593, 607, 657, 713, 725, 801, 850, 873, 891, 925, 966, 996, 1039, 1097, 1114, 1160, 1179, 1195, 1237, 1263, 1330, 1345, 1369, 1390, 1424, 1482, 1487, 1490, 1499, 1500, 1604, 3022, 3023, 3041, 3071, 3081, 3099, 3206, 3254, 3510
Zero-point energy: 393 kJ/mol
Entropy at 298.15 K (vibrations below 60 cm^-1 counted as 60): 357.5 J/(mol K)
Rotational constants (GHz): 2.878, 1.209, 0.881

18
c1cc2c(s1)CCNC2 C7H9NS
H -0.4122 -2.2906 -1.1438
H 1.4437 1.6867 0.9165
H 0.3846 -1.0771 -2.1320
C -0.7756 -0.2670 -0.5272
H 1.1140 -1.9370 0.7011
C -0.3631 0.6582 0.3904
C 1.0556 0.6682 0.8947
C -2.5853 1.2770 0.1417
H -1.2925 2.3443 1.4972
C 0.1053 -1.3303 -1.1055
H 2.1787 0.3401 -0.7625
C 1.3645 -1.4419 -0.2395
C -1.4105 1.5445 0.7807
H 2.1126 -2.0536 -0.7423
H -3.5283 1.7867 0.2410
N 1.9600 -0.1531 0.0947
H 1.0824 0.2997 1.9241
S -2.4340 -0.0545 -0.9292

C#Cc1nnsc1C#N, C5HN3S:

Vibrational wavenumbers, cm⁻¹: 97, 124, 170, 179, 370, 433, 459, 478, 520, 569, 597, 635, 658, 689, 715, 835, 1007, 1153, 1295, 1324, 1509, 2186, 2283, 3459
Zero-point energy: 130 kJ/mol
Entropy at 298.15 K (vibrations below 60 cm^-1 counted as 60): 368.0 J/(mol K)
Rotational constants (GHz): 1.940, 1.498, 0.845

10
C#Cc1nnsc1C#N C5HN3S
C 1.0196 -0.9641 0.0632
N 0.1623 2.1545 1.5174
C 1.5640 -1.9940 -0.2443
C -0.8468 0.6760 -0.1321
N -2.3061 -0.5068 -1.8926
C -1.6439 0.0196 -1.1013
C 0.3530 0.2415 0.3982
H 2.0499 -2.9004 -0.5096
S -1.2307 2.1639 0.5800
N 0.8788 1.1098 1.3209